**Interaction energies (calculated, isolated molecules, molecules kept rigid in the shapes that they have in contact, zero with the same shapes far apart, machine-learned potential, ±0.004 eV)**

**acetate, CC(=O)[O-] and formamide, NC=O, O···H**

distance (Å): interaction energy (eV)
1.32: -0.741
1.52: -1.100
1.72: -1.178
1.92: -1.135
2.12: -1.045
2.42: -0.894
2.72: -0.757
3.22: -0.580
3.72: -0.456
4.72: -0.302
5.72: -0.213
7.72: -0.123

**[C-]#[N+]CCC#N and OC=O, N···H**

1.58: -0.186
1.78: -0.385
1.98: -0.428
2.18: -0.405
2.38: -0.357
2.68: -0.279
2.98: -0.212
3.48: -0.135
3.98: -0.088
4.98: -0.041
5.98: -0.021
7.98: -0.008

**thiophene, c1ccsc1 and chlorine, ClCl, C···Cl**

2.70: -0.059
2.90: -0.125
3.10: -0.140
3.30: -0.131
3.50: -0.114
3.80: -0.085
4.10: -0.062
4.60: -0.037
5.10: -0.021
6.10: -0.007
7.10: -0.003
9.10: -0.001

**O=[N+]([O-])C(Cl)Cl and acetonitrile, CC#N, N···C**

2.66: -0.141
2.86: -0.277
3.06: -0.308
3.26: -0.291
3.46: -0.257
3.76: -0.202
4.06: -0.156
4.56: -0.102
5.06: -0.070
6.06: -0.037
7.06: -0.022
9.06: -0.010

**methylamine, CN and ethylene, C=C, N···C**

3.06: -0.026
3.26: -0.077
3.46: -0.088
3.66: -0.082
3.86: -0.070
4.16: -0.051
4.46: -0.036
4.96: -0.020
5.46: -0.011
6.46: -0.004
7.46: -0.002
9.46: 0.000

**C=C(C)N1CC1 and dimethyl sulfide, CSC, H···S**

2.49: -0.101
2.69: -0.169
2.89: -0.185
3.09: -0.176
3.29: -0.156
3.59: -0.122
3.89: -0.092
4.39: -0.056
4.89: -0.034
5.89: -0.014
6.89: -0.007
8.89: -0.002